# Isomers (calculated, isolated molecules, 298.15 K)

## C6H12N2S (±0.19 kcal/mol)

isomer: ΔH relative to the lowest isomer listed (kcal/mol)
C1CN[C@H]2NCS[C@@H]2C1: 0.4
C1CN[C@H]2NCS[C@H]2C1: 0.0

## C11H13ClN4O3S2 (±0.3 kcal/mol)

CO[C@H](O)[C@](C)(OCCl)c1nncc(Sc2cscn2)n1: 0.1
CO[C@H](O)[C@@](C)(OCCl)c1nncc(Sc2cscn2)n1: 0.0

## C6H9ClN2O (±0.5 kcal/mol)

C[C@H]1N[C@]2(Cl)[C@H]1[C@H]2/C=N\O: 79.5
CC(C)Cc1onnc1Cl: 37.1
CC#C[C@H](N)C(=O)NCCl: 26.7
C#CCCNC(=O)[C@H](N)Cl: 25.2
COCc1cc(CCl)[nH]n1: 22.3
CC(C)Oc1[nH]ncc1Cl: 19.6
CO[C@H](N)c1cc[nH]c1Cl: 14.3
N#CCCOC(=N)CCCl: 7.1
N#CCCN(C=O)CCCl: 0.0